**Reaction enthalpies from bond strengths, computed (isolated molecules, 298.15 K, bond dissociation enthalpies in kcal/mol, machine-learned potential, ±0.6 kcal/mol)**

C=C(CC(=O)C1CC1(C#N)[N+](=O)[O-])n1cnnn1 + Cl → C=C(CC(=O)C1CC1(C#N)[N+](=O)[O-])n1nnnc1Cl + [H][H]
Broken: C-H in C=C(CC(=O)C1CC1(C#N)[N+](=O)[O-])n1cnnn1 121.6, Cl-H in Cl 103.0
Formed: C-Cl in C=C(CC(=O)C1CC1(C#N)[N+](=O)[O-])n1nnnc1Cl 96.6, H-H in [H][H] 104.1
ΔH = 224.6 - 200.7 = 23.9 kcal/mol

C=C(CN)c1n[nH]c(F)n1 + [H][H] → C=CCN + Fc1ncn[nH]1
Broken: C-C in C=C(CN)c1n[nH]c(F)n1 123.6, H-H in [H][H] 104.1
Formed: C-H in C=CCN 107.7, C-H in Fc1ncn[nH]1 119.2
ΔH = 227.7 - 226.9 = 0.8 kcal/mol